Enthalpies of homolysis of C=COC(C=CCC(C)=O)c1ccccc1, calculated (gas phase, 298.15 K, ±3 kJ/mol):

| bond | radicals formed | enthalpy of homolysis (kJ/mol) |
| --- | --- | --- |
| C-O | C=C[O] + CC(=O)CC=C[CH]c1ccccc1 | 197 |
| C-C | [CH2]C=CC(OC=C)c1ccccc1 + C[C]=O | 289 |
| C-H | C=CO[C](C=CCC(C)=O)c1ccccc1 + [H] | 335 |
| C-H | C=COC(C=C[CH]C(C)=O)c1ccccc1 + [H] | 343 |
| C-C | C=COC(C=CC[C]=O)c1ccccc1 + [CH3] | 354 |
| C-C | C=CO[CH]C=CCC(C)=O + [c]1ccccc1 | 364 |
| C-C | C=CO[CH]c1ccccc1 + [CH]=CCC(C)=O | 366 |
| C-C | [CH]=CC(OC=C)c1ccccc1 + [CH2]C(C)=O | 402 |
| C-H | [CH2]C(=O)CC=CC(OC=C)c1ccccc1 + [H] | 406 |
| C-O | [CH]=C + CC(=O)CC=CC([O])c1ccccc1 | 424 |
| C-H | C=COC(C=[C]CC(C)=O)c1ccccc1 + [H] | 456 |
| C-H | C=COC([C]=CCC(C)=O)c1ccccc1 + [H] | 460 |
| C-H | C=[C]OC(C=CCC(C)=O)c1ccccc1 + [H] | 461 |
| C-H | C=COC(C=CCC(C)=O)c1c[c]ccc1 + [H] | 471 |
| C-H | [CH]=COC(C=CCC(C)=O)c1ccccc1 + [H] | 472 |
| C-H | C=COC(C=CCC(C)=O)c1cc[c]cc1 + [H] | 473 |
| C-H | C=COC(C=CCC(C)=O)c1[c]cccc1 + [H] | 475 |